**Bond strengths of C#CCCC(=O)NCC(C)C (calculated, gas phase, 298.15 K, ±0.5 kcal/mol)**

{"bond": "C-C", "radicals_formed": "C#C[CH2] + [CH2]C(=O)NCC(C)C", "bond_dissociation_enthalpy_kcal_per_mol": 75.9}
{"bond": "C-C", "radicals_formed": "C#CCCC(=O)N[CH2] + C[CH]C", "bond_dissociation_enthalpy_kcal_per_mol": 83.0}
{"bond": "C-C", "radicals_formed": "C#CC[CH2] + CC(C)CN[C]=O", "bond_dissociation_enthalpy_kcal_per_mol": 89.1}
{"bond": "C-H", "radicals_formed": "C#C[CH]CC(=O)NCC(C)C + [H]", "bond_dissociation_enthalpy_kcal_per_mol": 89.6}
{"bond": "C-C", "radicals_formed": "C#CCCC(=O)NC[CH]C + [CH3]", "bond_dissociation_enthalpy_kcal_per_mol": 89.9}
{"bond": "C-H", "radicals_formed": "C#CCCC(=O)N[CH]C(C)C + [H]", "bond_dissociation_enthalpy_kcal_per_mol": 94.5}
{"bond": "C-H", "radicals_formed": "C#CC[CH]C(=O)NCC(C)C + [H]", "bond_dissociation_enthalpy_kcal_per_mol": 95.7}
{"bond": "C-N", "radicals_formed": "C#CCCC([NH])=O + [CH2]C(C)C", "bond_dissociation_enthalpy_kcal_per_mol": 97.4}
{"bond": "C-N", "radicals_formed": "C#CCC[C]=O + CC(C)C[NH]", "bond_dissociation_enthalpy_kcal_per_mol": 97.5}
{"bond": "C-H", "radicals_formed": "C#CCCC(=O)NC[C](C)C + [H]", "bond_dissociation_enthalpy_kcal_per_mol": 97.6}
{"bond": "C-H", "radicals_formed": "C#CCCC(=O)NCC([CH2])C + [H]", "bond_dissociation_enthalpy_kcal_per_mol": 101.7}
{"bond": "N-H", "radicals_formed": "C#CCCC(=O)[N]CC(C)C + [H]", "bond_dissociation_enthalpy_kcal_per_mol": 108.1}
{"bond": "C-C", "radicals_formed": "[C]#C + [CH2]CC(=O)NCC(C)C", "bond_dissociation_enthalpy_kcal_per_mol": 126.1}
{"bond": "C-H", "radicals_formed": "[C]#CCCC(=O)NCC(C)C + [H]", "bond_dissociation_enthalpy_kcal_per_mol": 133.0}